Relaxed molecules, calculated positions (Å). Atoms in no particular order

atom x y z
H1 1.949 1.397 -0.365
C2 0.289 0.091 -0.778
S3 2.579 -0.730 0.444
H4 -3.164 -0.101 0.995
O5 -0.375 1.059 -0.089
O6 -0.212 -0.855 -1.308
H7 2.246 -1.854 -0.201
C8 1.764 0.389 -0.725
H9 -1.615 -0.978 0.908
H10 -1.765 0.487 1.934
C11 -2.082 0.000 1.013
O12 -1.796 0.821 -0.110
H13 2.182 0.270 -1.720

Bonds of each atom but hydrogen, with their lengths:
C2: O5 1.361, O6 1.194, C8 1.506
S3: H7 1.338, C8 1.812
O5: C2 1.361, O12 1.441
O6: C2 1.194
C8: H1 1.086, C2 1.506, S3 1.812, H13 1.086
C11: H4 1.087, H9 1.089, H10 1.089, O12 1.420
O12: O5 1.441, C11 1.420

Double bond: C2=O6

SMILES: COOC(=O)CS

Atoms in the order of the SMILES: C11, O12, O5, C2, O6, C8, S3


atom x y z
H1 -1.088 -1.965 2.245
H2 1.891 -2.899 0.371
H3 2.540 1.069 -1.382
C4 -1.347 2.402 -0.942
H5 -1.989 0.299 -1.149
H6 -1.103 -3.253 0.033
H7 -0.018 -2.761 -1.270
H8 1.855 -0.806 -0.592
H9 2.590 3.464 -1.540
C10 -0.651 -2.392 -0.462
C11 1.699 1.638 -0.999
C12 1.739 2.972 -1.092
H13 -0.174 -0.459 2.372
H14 0.767 -3.337 1.661
H15 -1.593 -0.549 1.327
H16 -0.595 1.933 1.068
C17 0.908 -0.471 -0.175
H18 -1.447 -1.793 -0.901
H19 1.855 -1.959 1.866
C20 -1.959 1.125 -0.456
C21 0.639 0.838 -0.369
C22 -0.608 1.546 0.055
H23 -2.797 1.183 0.223
H24 -0.965 2.418 -1.951
C25 1.237 -2.498 1.146
H26 -1.766 3.335 -0.597
C27 -0.729 -1.099 1.685
C28 0.169 -1.577 0.545
H29 0.941 3.596 -0.718

Bonds of each atom but hydrogen, with their lengths:
C4: C20 1.497, C22 1.508, H24 1.079, H26 1.079
C10: H6 1.091, H7 1.091, H18 1.089, C28 1.533
C11: H3 1.085, C12 1.338, C21 1.470
C12: H9 1.080, C11 1.338, H29 1.080
C17: H8 1.088, C21 1.350, C28 1.513
C20: C4 1.497, H5 1.079, C22 1.505, H23 1.080
C21: C11 1.470, C17 1.350, C22 1.495
C22: C4 1.508, H16 1.084, C20 1.505, C21 1.495
C25: H2 1.090, H14 1.091, H19 1.091, C28 1.533
C27: H1 1.092, H13 1.091, H15 1.085, C28 1.528
C28: C10 1.533, C17 1.513, C25 1.533, C27 1.528

Double bonds: C11=C12, C17=C21

SMILES: C=C/C(=C/C(C)(C)C)C1CC1

Atoms in the order of the SMILES: C12, C11, C21, C17, C28, C25, C10, C27, C22, C20, C4